Enthalpies of isomers (calculated, isolated molecules, 298.15 K, machine-learned potential, ±0.02 eV):

**C9H12O2S**

{"isomer": "CC(C)OC(=O)Cc1cccs1", "relative_enthalpy_ev": 0.076}
{"isomer": "COCCC(=O)Cc1cccs1", "relative_enthalpy_ev": 1.188}
{"isomer": "CC(=O)O[C@H](C)Cc1cccs1", "relative_enthalpy_ev": 0.000}

**C6H5FO**

{"isomer": "Oc1ccc(F)cc1", "relative_enthalpy_ev": 0.050}
{"isomer": "C#C/C=C/[C@H](F)C=O", "relative_enthalpy_ev": 2.748}
{"isomer": "F/C=C\\c1ccco1", "relative_enthalpy_ev": 1.222}
{"isomer": "C=Cc1ccc(F)o1", "relative_enthalpy_ev": 1.267}
{"isomer": "O=C1C=CC=C[C@H]1F", "relative_enthalpy_ev": 1.083}
{"isomer": "Oc1cccc(F)c1", "relative_enthalpy_ev": 0.000}